Geometry and vibrations, computed (gas phase, Å, at the energy minimum)

C#CC[C@]1(C(=O)O[C@@H](Cl)OCS(C)(=O)=O)CCCO1, C11H15ClO6S

Frequencies (harmonic, cm-1): 27, 38, 50, 55, 61, 74, 89, 104, 121, 151, 169, 187, 189, 216, 224, 243, 292, 305, 327, 333, 349, 359, 388, 433, 449, 462, 478, 541, 575, 604, 644, 644, 663, 697, 710, 743, 789, 814, 855, 875, 902, 907, 942, 951, 957, 971, 992, 994, 1006, 1015, 1055, 1065, 1117, 1126, 1154, 1168, 1186, 1204, 1225, 1263, 1282, 1293, 1295, 1330, 1343, 1346, 1358, 1359, 1371, 1377, 1398, 1407, 1457, 1464, 1467, 1474, 1488, 1505, 1535, 1827, 2180, 3038, 3048, 3062, 3071, 3073, 3076, 3102, 3121, 3134, 3149, 3154, 3156, 3170, 3177, 3462
Zero-point energy: 682.3 kJ/mol
Entropy at 298.15 K (vibrations below 60 cm^-1 counted as 60): 614.0 J/(mol K)
Rotational constants (GHz): 0.426, 0.264, 0.196

34
C#CC[C@]1(C(=O)O[C@@H](Cl)OCS(C)(=O)=O)CCCO1 C11H15ClO6S
H 1.63 0.09 1.10
C -1.14 1.08 0.13
H -3.53 -3.79 2.62
C -1.60 -0.35 0.41
H -0.72 -0.75 -2.19
H 0.70 -2.17 -0.84
C -2.37 -0.36 1.73
C -1.25 -1.52 -1.63
H -1.60 -2.28 -2.32
O 3.06 -0.91 -1.05
C -0.34 -2.09 -0.55
C 3.87 1.54 -1.50
Cl 0.27 3.94 1.59
C -3.20 -2.81 2.37
H -1.72 0.03 2.52
H -2.92 -0.12 -1.30
O -0.42 -1.15 0.54
O -1.55 1.82 -0.72
H 4.80 1.27 -1.01
H 3.95 1.41 -2.58
S 2.59 0.44 -0.98
H 0.53 2.73 -0.39
C -2.36 -0.90 -0.79
C 0.66 2.49 0.66
H -3.05 -1.67 -0.44
C 2.37 0.83 0.75
H 3.57 2.56 -1.26
H 3.32 0.68 1.25
H -0.70 -3.06 -0.19
H -3.23 0.31 1.65
O 1.98 2.16 0.98
O 1.38 0.82 -1.66
O -0.17 1.43 1.02
C -2.82 -1.70 2.09

COCC(=O)/C=C/CN(C)C, C8H15NO2

Frequencies (harmonic, cm-1): 22, 43, 66, 86, 102, 151, 153, 198, 248, 253, 275, 299, 353, 386, 402, 444, 464, 518, 586, 642, 820, 860, 904, 964, 987, 1018, 1029, 1060, 1069, 1117, 1124, 1142, 1175, 1187, 1203, 1213, 1230, 1284, 1305, 1308, 1312, 1351, 1370, 1398, 1443, 1470, 1470, 1487, 1488, 1492, 1503, 1504, 1506, 1514, 1518, 1686, 1752, 2926, 2934, 2942, 3000, 3026, 3050, 3060, 3080, 3084, 3091, 3128, 3132, 3147, 3165, 3185
Zero-point energy: 591.6 kJ/mol
Entropy at 298.15 K (vibrations below 60 cm^-1 counted as 60): 478.1 J/(mol K)
Rotational constants (GHz): 1.994, 0.466, 0.417

26
COCC(=O)/C=C/CN(C)C C8H15NO2
H -1.14 0.50 -1.65
H 0.47 -1.98 1.67
C -0.40 0.47 2.39
C -0.73 0.43 0.94
C -0.10 1.23 0.07
H -0.18 0.65 -3.99
H 0.67 -1.01 -2.34
H -1.48 -0.28 0.62
H 0.35 -2.73 3.28
H 0.66 1.91 0.44
O 0.33 1.30 2.88
N 0.83 1.11 -2.18
H 1.62 -0.41 -0.96
C 1.38 -0.23 -2.01
C -0.38 1.27 -1.39
H 1.48 1.27 -4.15
H -0.44 -0.71 4.16
C 0.56 1.36 -3.58
C -1.08 -0.56 3.28
H -0.50 -3.45 1.89
H 2.29 -0.32 -2.59
H -2.03 -0.15 3.61
H -0.81 2.24 -1.64
H 0.18 2.37 -3.70
O -1.37 -1.78 2.63
C -0.19 -2.51 2.36